Computed reaction enthalpies from bond strengths (isolated molecules, 298.15 K, bond dissociation enthalpies in kcal/mol, ±0.6 kcal/mol):

O=C(OCCCO)OCB(O)O + methane (C) → COC(=O)OCCCO + CB(O)O
Broken: O-C in O=C(OCCCO)OCB(O)O 83.0, C-H in methane (C) 104.7
Formed: O-C in COC(=O)OCCCO 89.1, C-H in CB(O)O 98.8
ΔH = 187.7 - 187.9 = -0.2 kcal/mol